# Electron affinities of radicals, computed (gas phase, 298.15 K, from a machine-learned potential, ±0.5 kcal/mol)

| radical | anion | electron affinity (kcal/mol) |
| --- | --- | --- |
| CO[C](N)C(=O)NCOC(C)=O | CO[C-](N)C(=O)NCOC(C)=O | 26.2 |
| COC([NH])C(=O)NCOC(C)=O | COC([NH-])C(=O)NCOC(C)=O | 45.6 |
| [CH2]C(=O)OCNC(=O)C(N)OC | [CH2-]C(=O)OCNC(=O)C(N)OC | 51.1 |
| [S]c1ccncn1 | [S-]c1ccncn1 | 71.7 |
| COC(N)C(=O)[N]COC(C)=O | COC(N)C(=O)[N-]COC(C)=O | 75.2 |